Calculated proton affinities (isolated molecules, 298.15 K, ±0.5 kcal/mol):

CP(C)CC(N)(C#N)[Si](C)(C)C

ion formed	atom	proton affinity (kcal/mol)
C[PH+](C)CC(N)(C#N)[Si](C)(C)C	P	230.4
CP(C)CC([NH3+])(C#N)[Si](C)(C)C	N	218.8
CP(C)CC(N)(C#[NH+])[Si](C)(C)C	N	201.6

O=Cc1nnc(O)s1

ion formed	atom	proton affinity (kcal/mol)
O=Cc1n[nH+]c(O)s1	N	203.4
O=Cc1[nH+]nc(O)s1	N	202.7
Oc1nnc(C=[OH+])s1	O	189.4
O=Cc1nnc([OH2+])s1	O	150.8

O=C1CCC(O)CC1S

ion formed	atom	proton affinity (kcal/mol)
OC1CCC(=[OH+])C(S)C1	O	205.1
O=C1CCC(O)CC1[SH2+]	S	198.4
O=C1CCC([OH2+])CC1S	O	193.6

C=COC(C=O)C=CCF

ion formed	atom	proton affinity (kcal/mol)
C=COC(C=[OH+])C=CCF	O	193.9
C=C[OH+]C(C=O)C=CCF	O	191.6